# Computed conformers (gas phase, atoms numbered as in the SMILES, hydrogens last, ±0.4 kJ/mol)

## S[C@H]1COCO1

conformer	shape	energy above the lowest (kJ/mol)
1	H7-S1-C2-C3 175°	0.0
2	H7-S1-C2-C3 -42°	4.6
3	H7-S1-C2-C3 -47°	4.8
4	H7-S1-C2-C3 65°	13.8

## c1coc([C@H]2COCO2)c1

conformer	shape	energy above the lowest (kJ/mol)
1	O3-C4-C5-C6 73°	0.0
2	O3-C4-C5-C6 63°	0.5

## C#CCC1=NOCC1

conformer	shape	energy above the lowest (kJ/mol)
1	C2-C3-C4-N5 -125°	0.0
2	C2-C3-C4-N5 123°	0.5